# Computed reaction enthalpies from bond strengths (isolated molecules, 298.15 K, bond dissociation enthalpies in kJ/mol, machine-learned potential, ±2 kJ/mol)

CCC(C(=O)O)C(=O)NCC(N)=O + C (methane) → CC(=O)NCC(N)=O + CCCC(=O)O
Broken: C-C in CCC(C(=O)O)C(=O)NCC(N)=O 346.0, C-H in C (methane) 438.0
Formed: C-C in CC(=O)NCC(N)=O 375.6, C-H in CCCC(=O)O 394.2
ΔH = 784.0 - 769.8 = 14.2 kJ/mol

CCNCO + O (water) → OCCNCO + [H][H] (hydrogen)
Broken: C-H in CCNCO 425.8, O-H in O (water) 496.4
Formed: C-O in OCCNCO 403.1, H-H in [H][H] (hydrogen) 435.4
ΔH = 922.2 - 838.5 = 83.7 kJ/mol

ON=C(CF)c1ccc(Cl)cc1 + N (ammonia) → NF + CC(=NO)c1ccc(Cl)cc1
Broken: F-C in ON=C(CF)c1ccc(Cl)cc1 402.8, N-H in N (ammonia) 448.6
Formed: F-N in NF 291.8, C-H in CC(=NO)c1ccc(Cl)cc1 375.3
ΔH = 851.4 - 667.1 = 184.3 kJ/mol

C=CCN=CC=O + O (water) → C=CO (vinyl alcohol) + CN=CC=O
Broken: C-C in C=CCN=CC=O 352.0, O-H in O (water) 496.4
Formed: C-O in C=CO (vinyl alcohol) 458.8, C-H in CN=CC=O 355.3
ΔH = 848.4 - 814.1 = 34.3 kJ/mol